# Geometry (calculated, isolated molecules, Å, at the energy minimum)

26
C12H11NOS
C -3.5873 -0.9089 0.8227
C 3.9082 0.3604 -0.9677
C -1.3000 -0.2004 0.9001
O -0.0282 -0.4632 1.3591
C 3.1547 -0.8506 -0.6507
H -4.9000 0.2985 -0.3765
C -1.5806 0.8621 0.0502
H 1.2853 -1.8329 -1.1850
C -2.2926 -1.0927 1.2871
H -4.3628 -1.5988 1.1230
H 0.3223 -0.0287 -2.5070
N 4.4681 1.3437 -1.2074
C 0.7954 0.5945 1.5386
H 0.3095 1.5389 1.7565
C 1.2981 0.0812 -2.0573
C 2.1266 0.4874 1.5105
H 3.7621 -1.7174 -0.9169
H -3.1098 1.8625 -1.0632
H -0.7915 1.5243 -0.2758
C -2.8864 1.0386 -0.4005
H 1.8273 1.0120 -2.2131
H -2.0359 -1.9107 1.9441
C -3.8905 0.1589 -0.0185
C 1.8274 -0.9099 -1.3438
H 2.7170 1.3672 1.7204
S 2.9638 -1.0160 1.1712

Structure: C=C[C@@H](C#N)S/C=C\Oc1ccccc1

27
C12H12N2S
H -1.7623 4.1738 -0.7593
N 3.3083 -3.5075 1.9508
S 0.2629 -1.9695 0.5524
H 4.1687 -2.7048 -0.6295
C -0.4072 1.2799 0.4270
H 0.4087 3.1334 -0.2832
C 0.9185 0.7162 0.6649
C 2.5067 -3.3907 1.1252
H 0.9457 -4.1193 -0.0384
H -3.7444 0.6530 0.6560
C -2.9113 2.4820 -0.0983
C 2.1582 -2.8459 -1.2556
C -0.5004 2.5802 -0.0851
C -1.6043 0.6071 0.6949
H 3.8324 -2.3542 -2.4153
C 1.5250 -3.1996 0.0591
C -2.8336 1.1944 0.4342
H -4.9218 2.6739 0.1000
H 1.4542 -2.7507 -2.0719
H 1.7146 1.4413 0.7913
C 3.4566 -2.6220 -1.4393
N -4.1443 3.0491 -0.4166
H 2.3367 -0.8034 0.9308
H -4.1536 4.0549 -0.4182
H -1.5904 -0.3734 1.1491
C 1.2992 -0.5697 0.7272
C -1.7229 3.1716 -0.3522

Structure: C=C[C@@H](C#N)S/C=C\c1ccc(N)cc1

29
C13H13NOS
C -2.4089 4.9405 -0.5169
H -2.3942 2.7872 -1.7951
H 1.6946 -5.1806 -0.0813
C 0.4371 -0.7994 -1.2524
O -1.3088 4.3572 0.1553
C -0.0799 -4.2124 0.4139
N -1.2277 -4.2015 0.5560
C 1.2826 -1.5618 -0.5444
C 0.0070 0.5518 -0.8965
C 1.3715 -4.1913 0.2472
C 2.1004 -3.8027 1.5000
C -1.5525 2.3877 -1.2517
C 0.1617 2.5688 0.4366
H -3.3114 4.3405 -0.3895
H 0.6357 3.1576 1.2087
S 1.8303 -3.1060 -1.1590
H 0.4441 -3.2650 2.6903
H 0.0175 -1.2112 -2.1638
H -2.2006 5.0628 -1.5809
H 1.4832 0.9168 0.6347
H 3.1775 -3.8820 1.4277
C 1.5190 -3.3551 2.6102
H -2.5540 5.9139 -0.0616
H 1.7042 -1.2369 0.3985
H 2.1146 -3.0777 3.4670
H -1.5600 0.5545 -2.3535
C 0.6238 1.3109 0.1102
C -1.0728 1.1184 -1.5688
C -0.9341 3.1151 -0.2407

Structure: C=C[C@@H](C#N)S/C=C/c1ccc(OC)cc1

24
C11H10N2S
H 0.5537 -1.6076 1.2551
N -1.4857 1.7882 3.3316
C 1.4170 -1.1066 -0.6687
C -2.3131 2.4157 0.0209
C -3.1431 1.4055 0.2670
C -1.4013 2.3257 2.3111
H 1.6192 0.9049 -1.4609
C 1.1884 0.3394 -0.6424
H -2.3056 2.9101 -0.9417
C 2.0490 -1.6797 -1.7720
H 0.9850 -4.0121 1.0124
H -1.3895 4.0198 1.1005
C 1.0315 -1.9731 0.3575
H 0.0267 0.4748 1.1315
H 2.3756 -1.0624 -2.5979
S 0.4111 2.7329 0.3438
H 2.7470 -3.5066 -2.6576
H -3.1549 0.9000 1.2231
N 1.8834 -3.8844 -0.8327
H -3.8352 1.0693 -0.4901
C 1.2803 -3.3302 0.2256
C -1.2918 2.9390 0.9885
C 0.4960 0.9901 0.3016
C 2.2564 -3.0529 -1.8063

Structure: C=C[C@@H](C#N)S/C=C/c1ccncc1

24
C11H10N2S
C -1.2233 3.1669 -1.4251
C -2.1707 2.3599 0.7056
C 1.9963 -3.6931 0.7968
H 2.5728 -4.3028 1.4804
C 0.5589 -3.6112 -0.9592
H -1.8749 3.5244 2.4221
H -0.0163 -4.1541 -1.6982
H -2.7530 1.6013 1.2120
N 1.2651 -4.3549 -0.1059
H 2.6591 -1.8382 1.6408
C 0.5342 -2.2214 -0.9488
C -1.6832 3.4067 1.3662
C 1.2847 -1.5339 0.0070
C -1.9508 2.0908 -0.7554
H -2.9083 1.9584 -1.2616
S -1.1217 0.4820 -1.0309
H 2.2073 0.3253 0.6151
N -0.6178 4.0227 -1.9131
C 0.4047 0.8198 -0.2514
H -0.0366 -1.7004 -1.7035
C 2.0441 -2.3107 0.8867
H 0.5962 1.8717 -0.0788
H -1.0952 4.1683 0.8721
C 1.3282 -0.0776 0.1270

Structure: C=C[C@@H](C#N)S/C=C\c1ccncc1

21
C6H11BO2S
B -0.0878 -2.1328 -2.5627
H 0.8130 0.1961 3.9263
H 0.5725 3.2175 0.2993
C 0.4613 -1.1887 -0.1882
H -0.7914 -0.1481 3.0749
H 0.6675 -1.3597 0.8629
C 0.5710 1.0632 2.0202
H -0.8743 3.2889 1.3100
O -0.4432 -0.9993 -3.2296
H -0.3126 -3.1779 -4.1708
H 1.5500 1.5304 2.0150
C 0.1795 0.3301 3.0619
S 0.5126 0.5031 -0.6533
C 0.2694 -2.2058 -1.0431
H -0.4473 -0.2220 -2.6603
H -1.2464 0.8358 0.9359
O -0.0687 -3.3090 -3.2519
H 0.3610 -3.1972 -0.6113
C -0.4060 2.7705 0.4750
C -0.2643 1.2904 0.8050
H -1.0156 2.9146 -0.4153

Structure: C=C[C@@H](C)S/C=C\B(O)O